Enthalpies of isomers of C14H26F3N3O (calculated, gas phase, 298.15 K, machine-learned potential, ±0.3 kcal/mol)

| isomer | enthalpy above the lowest of these (kcal/mol) |
| --- | --- |
| CN[C@@H]1CCC[C@@H]1CO[C@H]1CCC[C@@H]([C@@H](N)C(F)(F)F)N1 | 0.0 |
| CN[C@@H]1CCC[C@@H]1CO[C@H]1CCC[C@@H]([C@H](N)C(F)(F)F)N1 | 0.4 |
| CN[C@@H]1CCC[C@@H]1CO[C@@H]1CCC[C@H]([C@@H](N)C(F)(F)F)N1 | 3.1 |